Effects of one substituent (calculated, gas phase, 298.15 K, machine-learned potential, ±2 kJ/mol)

Bond dissociation enthalpy:

substituent: molecule, product, bond dissociation enthalpy (kJ/mol)
dimethylamino: CN(C)c1ccncc1, CN(C)c1[c]cncc1 + [H], 468
tert-butyl: CC(C)(C)c1ccncc1, CC(C)(C)c1[c]cncc1 + [H], 469
vinyl: C=Cc1ccncc1, C=Cc1[c]cncc1 + [H], 472
aminomethyl: NCc1ccncc1, NCc1[c]cncc1 + [H], 473
ethyl: CCc1ccncc1, CCc1[c]cncc1 + [H], 473
methyl: Cc1ccncc1, Cc1[c]cncc1 + [H], 473
hydroxy: Oc1ccncc1, Oc1[c]cncc1 + [H], 476
trifluoromethyl: FC(F)(F)c1ccncc1, FC(F)(F)c1[c]cncc1 + [H], 480
methylsulfonyl: CS(=O)(=O)c1ccncc1, CS(=O)(=O)c1[c]cncc1 + [H], 480
cyano: N#Cc1ccncc1, N#Cc1[c]cncc1 + [H], 481
formyl: O=Cc1ccncc1, O=Cc1[c]cncc1 + [H], 483
nitro: O=[N+]([O-])c1ccncc1, O=[N+]([O-])c1[c]cncc1 + [H], 487

Deprotonation enthalpy:

substituent: molecule, product, deprotonation enthalpy (kJ/mol)
nitro: CS(=O)(=O)CSC[N+](=O)[O-], CS(=O)(=O)CS[CH-][N+](=O)[O-], 1394
formyl: CS(=O)(=O)CSCC=O, CS(=O)(=O)CS[CH-]C=O, 1424
methylsulfonyl: CS(=O)(=O)CSCS(C)(=O)=O, CS(=O)(=O)[CH-]SCS(C)(=O)=O, 1430
acetyl: CC(=O)CSCS(C)(=O)=O, CC(=O)[CH-]SCS(C)(=O)=O, 1430
cyano: CS(=O)(=O)CSCC#N, CS(=O)(=O)CS[CH-]C#N, 1433
carboxy: CS(=O)(=O)CSCC(=O)O, CS(=O)(=O)CS[CH-]C(=O)O, 1433
methoxycarbonyl: COC(=O)CSCS(C)(=O)=O, COC(=O)[CH-]SCS(C)(=O)=O, 1446
carbamoyl: CS(=O)(=O)CSCC(N)=O, CS(=O)(=O)CS[CH-]C(N)=O, 1460

nitro: O=[N+]([O-])CCC(Cl)[N+](=O)[O-], O=[N+]([O-])[CH-]CC(Cl)[N+](=O)[O-], 1412
trifluoromethoxy: O=[N+]([O-])CCC(Cl)OC(F)(F)F, O=[N+]([O-])[CH-]CC(Cl)OC(F)(F)F, 1430
phenoxy: O=[N+]([O-])CCC(Cl)Oc1ccccc1, O=[N+]([O-])[CH-]CC(Cl)Oc1ccccc1, 1440
2-thienyl: O=[N+]([O-])CCC(Cl)c1cccs1, O=[N+]([O-])[CH-]CC(Cl)c1cccs1, 1444
cyclopropyl: O=[N+]([O-])CCC(Cl)C1CC1, O=[N+]([O-])[CH-]CC(Cl)C1CC1, 1455
vinyl: C=CC(Cl)CC[N+](=O)[O-], C=CC(Cl)C[CH-][N+](=O)[O-], 1455
H: O=[N+]([O-])CCCCl, O=[N+]([O-])[CH-]CCCl, 1456
methyl: CC(Cl)CC[N+](=O)[O-], CC(Cl)C[CH-][N+](=O)[O-], 1458